Computed geometry and vibrations of CCO[C@@H]1C[C@@]23CCC[C@@H]2NCC[C@@H]13, C12H21NO (gas phase, Å, at the energy minimum)

Harmonic vibrations (cm^-1): 50, 75, 79, 100, 146, 167, 208, 240, 250, 292, 318, 370, 382, 392, 431, 489, 498, 554, 602, 637, 684, 763, 792, 820, 824, 841, 886, 898, 909, 917, 928, 967, 976, 995, 1013, 1027, 1062, 1069, 1076, 1086, 1115, 1127, 1146, 1160, 1171, 1183, 1189, 1192, 1216, 1222, 1246, 1258, 1271, 1279, 1292, 1297, 1306, 1316, 1335, 1344, 1350, 1366, 1372, 1380, 1396, 1411, 1420, 1447, 1473, 1480, 1484, 1486, 1492, 1492, 1508, 1509, 1512, 1533, 2933, 2935, 2982, 2994, 3017, 3034, 3039, 3044, 3046, 3049, 3053, 3056, 3081, 3088, 3092, 3098, 3108, 3112, 3129, 3135, 3519
Zero-point energy: 200.3 kcal/mol
Entropy at 298.15 K (vibrations below 60 cm^-1 counted as 60): 474.5 J/(mol K)
Rotational constants (GHz): 1.226, 0.438, 0.369

35
CCO[C@@H]1C[C@@]23CCC[C@@H]2NCC[C@@H]13 C12H21NO
C -2.62 1.87 -3.53
C -1.94 1.85 -2.19
O -1.60 0.51 -1.87
C -0.89 0.42 -0.67
C 0.59 0.86 -0.64
C 0.88 -0.40 0.21
C 2.21 -1.11 0.00
C 3.17 -0.29 0.85
C 2.35 0.05 2.11
C 0.87 -0.09 1.72
N 0.26 -1.22 2.42
C -1.15 -1.35 2.07
C -1.26 -1.86 0.64
C -0.44 -1.00 -0.31
H -1.95 1.48 -4.30
H -2.91 2.88 -3.80
H -3.51 1.25 -3.51
H -1.03 2.47 -2.20
H -2.60 2.25 -1.41
H -1.47 0.88 0.14
H 1.02 0.78 -1.64
H 0.83 1.84 -0.21
H 2.13 -2.13 0.39
H 2.49 -1.17 -1.05
H 4.10 -0.81 1.09
H 3.44 0.63 0.32
H 2.57 1.05 2.48
H 2.57 -0.65 2.92
H 0.31 0.83 1.91
H 0.35 -1.07 3.42
H -1.62 -2.06 2.76
H -1.69 -0.39 2.17
H -2.30 -1.88 0.32
H -0.88 -2.88 0.62
H -0.26 -1.53 -1.25